Enthalpies of isomers of C13H19N5O5 (computed, isolated molecules, 298.15 K, machine-learned potential, ±1 kcal/mol)

{"isomer": "COC(=O)[C@@H]1N[C@@](/C=N/O)(NC(C)=O)C[C@@H]1[C@@H](O)n1cccn1", "enthalpy_above_the_lowest_of_these_kcal_per_mol": 0.0}
{"isomer": "O=C(O)[C@@H]1[C@@H](/N=N/c2ncon2)CC[C@]2(CNO)CCOC[C@@H]12", "enthalpy_above_the_lowest_of_these_kcal_per_mol": 57.5}